Acidities, computed (isolated molecules, 298.15 K, ±0.6 kcal/mol):

NCc1ccc(-c2ccccc2)cc1

ion formed	atom	deprotonation enthalpy (kcal/mol)
[NH-]Cc1ccc(-c2ccccc2)cc1	N	388.6

NCc1ccc(C(N)=O)cc1

ion formed	atom	deprotonation enthalpy (kcal/mol)
[NH-]C(=O)c1ccc(CN)cc1	N	352.7
[NH-]Cc1ccc(C(N)=O)cc1	N	384.9

NCc1ccc(Cc2ccccc2)cc1

ion formed	atom	deprotonation enthalpy (kcal/mol)
[NH-]Cc1ccc(Cc2ccccc2)cc1	N	389.8

NCc1ccc(F)cc1

ion formed	atom	deprotonation enthalpy (kcal/mol)
[NH-]Cc1ccc(F)cc1	N	387.0